**Calculated bond dissociation enthalpies (isolated molecules, 298.15 K, ±0.5 kcal/mol)**

**C#CCC=CSC(Br)C=C**

bond: radicals formed, bond dissociation enthalpy (kcal/mol)
C-C: [C]#C + [CH2]C=CSC(Br)C=C, 107.5
C-C: C#C[CH2] + [CH]=CSC(Br)C=C, 90.3
C-S: [CH]=CCC#C + C=CC([S])Br, 87.1
C-S: C#CCC=C[S] + C=C[CH]Br, 51.1
C-Br: C#CCC=CS[CH]C=C + [Br] (bromine atom), 51.7
C-C: C#CCC=CS[CH]Br + [CH]=C (vinyl radical), 93.6
C-H: [C]#CCC=CSC(Br)C=C + [H] (hydrogen atom), 133.6
C-H: C#C[CH]C=CSC(Br)C=C + [H] (hydrogen atom), 76.8
C-H: C#CC[C]=CSC(Br)C=C + [H] (hydrogen atom), 109.5
C-H: C#CCC=[C]SC(Br)C=C + [H] (hydrogen atom), 104.7
C-H: C#CCC=CS[C](Br)C=C + [H] (hydrogen atom), 83.4
C-H: C#CCC=CSC(Br)[C]=C + [H] (hydrogen atom), 108.1
C-H: [CH]=CC(Br)SC=CCC#C + [H] (hydrogen atom), 112.0

**CN=C(CN)OC**

C-N: [CH3] (methyl radical) + COC(=[N])CN, 77.3
C-C: CN=[C]OC + [CH2]N, 84.9
C-N: [CH2]C(=NC)OC + [NH2] (amino radical), 77.5
C-O: CN=[C]CN + C[O] (methoxy radical), 93.5
C-O: CN=C([O])CN + [CH3] (methyl radical), 69.2
C-H: [CH2]N=C(CN)OC + [H] (hydrogen atom), 89.3
C-H: CN=C([CH]N)OC + [H] (hydrogen atom), 80.0
N-H: CN=C(C[NH])OC + [H] (hydrogen atom), 100.6
C-H: [CH2]OC(CN)=NC + [H] (hydrogen atom), 99.9

**COC(=O)CCc1cccc(C(=O)O)c1**

C-O: [CH3] (methyl radical) + [O]C(=O)CCc1cccc(C(=O)O)c1, 88.2
C-O: C[O] (methoxy radical) + O=[C]CCc1cccc(C(=O)O)c1, 100.9
C-C: CO[C]=O + [CH2]Cc1cccc(C(=O)O)c1, 94.9
C-C: [CH2]C(=O)OC + [CH2]c1cccc(C(=O)O)c1, 75.0
C-C: [CH2]CC(=O)OC + O=C(O)c1c[c]ccc1, 104.0
C-C: COC(=O)CCc1c[c]ccc1 + O=[C]O, 107.1
C-O: COC(=O)CCc1cccc([C]=O)c1 + [OH] (hydroxyl radical), 109.5
C-H: [CH2]OC(=O)CCc1cccc(C(=O)O)c1 + [H] (hydrogen atom), 99.6
C-H: COC(=O)[CH]Cc1cccc(C(=O)O)c1 + [H] (hydrogen atom), 94.5
C-H: COC(=O)C[CH]c1cccc(C(=O)O)c1 + [H] (hydrogen atom), 88.9
C-H: COC(=O)CCc1[c]ccc(C(=O)O)c1 + [H] (hydrogen atom), 112.9
C-H: COC(=O)CCc1c[c]cc(C(=O)O)c1 + [H] (hydrogen atom), 112.9
C-H: COC(=O)CCc1cc[c]c(C(=O)O)c1 + [H] (hydrogen atom), 114.0
O-H: COC(=O)CCc1cccc(C([O])=O)c1 + [H] (hydrogen atom), 109.3
C-H: COC(=O)CCc1[c]c(C(=O)O)ccc1 + [H] (hydrogen atom), 113.6

**N#CC(Cl)CCC1CC1**

C-C: [C]#N + Cl[CH]CCC1CC1, 113.5
C-Cl: N#C[CH]CCC1CC1 + [Cl] (chlorine atom), 72.7
C-C: N#C[CH]Cl + [CH2]CC1CC1, 82.7
C-C: [CH2]C(Cl)C#N + [CH2]C1CC1, 88.9
C-C: [CH2]CC(Cl)C#N + [CH]1CC1, 99.6
C-H: N#C[C](Cl)CCC1CC1 + [H] (hydrogen atom), 88.6
C-H: N#CC(Cl)[CH]CC1CC1 + [H] (hydrogen atom), 99.0
C-H: N#CC(Cl)C[CH]C1CC1 + [H] (hydrogen atom), 97.5
C-H: N#CC(Cl)CC[C]1CC1 + [H] (hydrogen atom), 106.3
C-H: N#CC(Cl)CCC1[CH]C1 + [H] (hydrogen atom), 109.1